Computed isomers (gas phase, 298.15 K):

C7H5F3O4 (±0.6 kcal/mol)

| isomer | enthalpy above the lowest of these (kcal/mol) |
| --- | --- |
| CC(=O)Oc1ccc(OC(F)(F)F)o1 | 5.4 |
| COC(=O)c1oc(C(F)(F)F)cc1O | 0.0 |
| C#CCC(=O)OC(=O)COC(F)(F)F | 26.8 |

C10H15BO4 (±0.7 kcal/mol)

| isomer | enthalpy above the lowest of these (kcal/mol) |
| --- | --- |
| COc1ccc(C[C@H](CO)B(O)O)cc1 | 16.9 |
| OB(O)C[C@H](O)[C@@H](O)Cc1ccccc1 | 0.0 |
| Cc1ccc(C[C@H](O)[C@H](O)B(O)O)cc1 | 3.2 |

C15H19N3O2 (±0.3 kcal/mol)

| isomer | enthalpy above the lowest of these (kcal/mol) |
| --- | --- |
| O=C(N[C@H]1CC[C@@H]2OCc3nnccc3[C@H]2C1)C1CC1 | 0.8 |
| O=C(N[C@H]1CC[C@@H]2OCc3nnccc3[C@@H]2C1)C1CC1 | 2.1 |
| O=C(N[C@H]1CC[C@H]2OCc3nnccc3[C@@H]2C1)C1CC1 | 1.3 |
| O=C(N[C@H]1CC[C@H]2OCc3nnccc3[C@H]2C1)C1CC1 | 0.0 |

C6H9FO3 (±0.2 kcal/mol)

| isomer | enthalpy above the lowest of these (kcal/mol) |
| --- | --- |
| COC(=O)/C=C(\O)CCF | 0.0 |
| COC(=O)/C=C(/O)CCF | 7.1 |